Conformers (computed, isolated molecules, atoms numbered as in the SMILES, hydrogens last, from a machine-learned potential, ±0.4 kJ/mol)

COC/C=C/N(C)C[Si](C)(C)C:

conformer	shape	ΔE (kJ/mol)
1	C1-O2-C3-C4 -70°; O2-C3-C4-C5 115°; C4-C5-N6-C7 -158°; C5-N6-C8-Si9 101°; N6-C8-Si9-C10 61°	0.00
2	C1-O2-C3-C4 67°; O2-C3-C4-C5 -121°; C4-C5-N6-C7 -7°; C5-N6-C8-Si9 83°; N6-C8-Si9-C10 -51°	1.27
3	C1-O2-C3-C4 -69°; O2-C3-C4-C5 112°; C4-C5-N6-C7 -5°; C5-N6-C8-Si9 80°; N6-C8-Si9-C10 70°	1.61
4	C1-O2-C3-C4 177°; O2-C3-C4-C5 110°; C4-C5-N6-C7 -157°; C5-N6-C8-Si9 97°; N6-C8-Si9-C10 61°	2.40
5	C1-O2-C3-C4 68°; O2-C3-C4-C5 -109°; C4-C5-N6-C7 8°; C5-N6-C8-Si9 105°; N6-C8-Si9-C10 57°	3.65

COC/C=C/N(C)Cc1ccc([N+](=O)[O-])cc1:

conformer	shape	ΔE (kJ/mol)
1	C1-O2-C3-C4 -70°; O2-C3-C4-C5 112°; C4-C5-N6-C7 -9°; C5-N6-C8-C9 -152°; N6-C8-C9-C10 37°	0.00
2	C1-O2-C3-C4 70°; O2-C3-C4-C5 -119°; C4-C5-N6-C7 -9°; C5-N6-C8-C9 -153°; N6-C8-C9-C10 41°	0.14
3	C1-O2-C3-C4 -69°; O2-C3-C4-C5 112°; C4-C5-N6-C7 -6°; C5-N6-C8-C9 89°; N6-C8-C9-C10 144°	0.38
4	C1-O2-C3-C4 -176°; O2-C3-C4-C5 -119°; C4-C5-N6-C7 -9°; C5-N6-C8-C9 -152°; N6-C8-C9-C10 38°	1.13
5	C1-O2-C3-C4 -177°; O2-C3-C4-C5 -111°; C4-C5-N6-C7 8°; C5-N6-C8-C9 151°; N6-C8-C9-C10 147°	1.41

COC/C=C\N(C)Cc1ccc([N+](=O)[O-])cc1:

conformer	shape	ΔE (kJ/mol)
1	C1-O2-C3-C4 63°; O2-C3-C4-C5 73°; C4-C5-N6-C7 164°; C5-N6-C8-C9 90°; N6-C8-C9-C10 -22°	0.00
2	C1-O2-C3-C4 180°; O2-C3-C4-C5 -94°; C4-C5-N6-C7 -176°; C5-N6-C8-C9 -123°; N6-C8-C9-C10 -176°	0.27
3	C1-O2-C3-C4 180°; O2-C3-C4-C5 143°; C4-C5-N6-C7 -168°; C5-N6-C8-C9 -145°; N6-C8-C9-C10 21°	7.34
4	C1-O2-C3-C4 72°; O2-C3-C4-C5 -132°; C4-C5-N6-C7 171°; C5-N6-C8-C9 137°; N6-C8-C9-C10 167°	7.56
5	C1-O2-C3-C4 74°; O2-C3-C4-C5 -136°; C4-C5-N6-C7 179°; C5-N6-C8-C9 92°; N6-C8-C9-C10 1°	10.11